Calculated geometry (gas phase, Å, at the energy minimum)

12
C3H6N2O
H 0.3900 0.2389 -1.5797
O 0.4115 -1.3173 -0.2018
C -1.2550 0.3110 0.5460
H -2.2447 -0.0192 0.2822
N -0.8005 2.6935 0.3039
H 1.5024 -1.1097 -1.8854
H 1.8802 0.0823 -0.6213
H 0.6652 -0.0223 1.3863
N -1.0255 1.5818 0.4019
C 1.0766 -0.4735 -1.1157
C -0.1250 -0.6020 0.8955
H -0.4751 -1.3633 1.5880
SMILES: COCC=[N+]=[N-]

25
C9H14OS
H -1.5309 0.1318 -1.0613
H 0.3886 1.8968 2.3038
H 1.3606 1.7651 0.8256
H -0.7927 -2.7794 0.9730
C -1.2065 -1.8896 0.4863
C -0.9301 2.7615 -0.1072
C -0.5861 0.3351 -0.5575
O -2.1990 -1.2905 1.2893
H -1.6228 1.2079 1.1061
C 0.5005 1.3655 1.3619
H 0.1262 0.6814 -1.3058
C -0.0611 -0.9433 0.1169
C 0.9265 -1.7186 -0.7625
S 0.7297 -0.3988 1.6931
H -1.7503 -1.0014 2.0919
H 2.7184 -0.6069 -0.2858
H 1.2060 -2.6312 -0.2307
H -1.1788 4.8115 -1.0436
C 2.1908 -0.9740 -1.1651
C -0.7538 1.4402 0.4902
H 1.9803 -0.1272 -1.8163
H 0.3862 -2.0377 -1.6597
H -1.7055 -2.2085 -0.4299
H 2.8596 -1.6415 -1.7060
C -1.0560 3.8518 -0.6066
SMILES: C#C[C@@H]1CS[C@@](CC)(CO)C1

42
C15H21F3O2S
H -3.0235 4.3004 0.7096
C -1.2297 -3.8591 -1.3957
F 2.4358 -1.6448 2.5366
H -2.7347 5.6947 1.7576
H 2.7306 2.3861 -0.6928
H -1.3718 -0.8304 -1.9796
H 0.8134 -0.1810 -1.3272
H 1.6099 3.7372 1.1496
C 1.1269 1.6497 0.6416
C 1.6590 2.3275 -0.5815
C -0.2580 -2.7329 -1.7490
H -0.2622 5.3714 1.5228
C 0.9972 3.1598 0.4710
C 1.0779 -1.7645 0.0623
C -0.9286 -1.4377 -1.1934
H 1.9250 -2.6171 -1.6935
H -0.7505 -4.8378 -1.3881
H -2.0253 -1.3920 0.7277
C -2.0261 -1.9339 -0.2177
F 4.2490 -1.2753 1.4346
C -0.3439 3.7516 0.1666
C 1.1010 -2.8431 -1.0167
C -1.7865 -3.4366 -0.0395
H -0.0945 -2.6704 -2.8233
H 1.8591 1.3477 1.3761
H -3.0031 -1.7754 -0.6743
O -0.8992 3.5773 -0.8953
H 1.0809 2.2248 -1.4894
H 1.2735 -3.8363 -0.6049
H -2.6890 -3.9755 0.2435
C 0.2243 -0.6670 -0.5451
H -0.9939 3.9284 2.1671
S -0.3280 0.6302 0.5830
C -0.9614 4.5662 1.2787
C -2.3332 5.1111 0.9314
F 3.1825 -3.1356 1.1880
H -1.0433 -3.6194 0.7402
H -2.2821 5.7455 0.0493
O 2.3870 -1.2298 0.3502
H 0.6315 -2.1120 0.9943
C 3.0428 -1.8132 1.3544
H -2.0389 -3.8887 -2.1289
SMILES: CCC(=O)[C@@H]1C[C@@H]1S[C@@H]1[C@@H]2CCC[C@@H]2C[C@H]1OC(F)(F)F

42
C15H21F3O2S
H -1.3583 -0.4535 2.5992
H 1.3565 -4.3156 -1.2985
F 1.6034 0.4759 -2.5986
C -1.3290 1.5323 3.5429
O -1.9334 -2.3181 -0.8041
H -1.6163 -1.7306 -3.7760
H 1.9809 2.8576 1.3521
C -1.6678 -1.1306 -2.8622
H 0.5993 2.2918 4.3188
H -2.1248 2.2736 3.5933
C 0.2076 -2.4785 -1.8083
H -0.9256 -0.3387 -2.9955
C 1.8770 1.7741 1.4114
H -0.7239 2.0113 0.9456
H 1.0089 0.4042 2.8150
C 0.6686 -3.5842 -0.9036
H 0.6659 -2.3907 -2.7837
H 2.1841 -1.9892 -0.9769
C 1.1749 -2.2007 -0.6561
H -3.7833 -1.3711 -2.5232
H -0.0887 -3.9440 -0.2217
H -2.5150 0.6600 1.8841
C 0.2580 0.2685 0.2626
H -1.3674 0.9635 4.4701
F 2.9943 2.0575 -2.1959
H -0.0630 3.2372 2.9880
C 0.7360 1.3495 2.3358
C -3.0609 -0.5690 -2.6532
H 2.8383 1.3590 1.7052
H -3.3615 0.0381 -3.5049
F 3.7015 0.0287 -2.3685
C 0.0583 2.2235 3.3768
H -3.0987 0.0480 -1.7570
C -1.5192 0.5865 2.3167
H -0.3494 0.1712 -0.6362
C 2.7160 0.7804 -1.9064
H 1.1382 2.0170 -0.6194
C 1.4661 1.2049 0.0313
C -0.4160 1.0513 1.3843
S 0.6836 -1.3945 0.8413
O 2.5902 0.5592 -0.5991
C -1.2053 -2.0156 -1.7255
SMILES: CCC(=O)[C@@H]1C[C@@H]1S[C@H]1[C@H]2CCC[C@@H]2C[C@H]1OC(F)(F)F

22
C9H12O
H 1.4693 0.3624 1.0540
C -0.2631 -2.5466 1.2388
C 0.6311 0.6203 0.4199
H 0.3957 1.2770 -3.0533
O 0.0093 -1.8377 2.4368
H -1.4387 3.3592 0.1994
C -0.6874 2.2710 -1.5401
H -1.1142 -0.4265 -0.4026
C 0.1589 1.3289 -1.9991
H -1.3426 -2.5933 1.0592
C -0.8438 2.5141 -0.1175
H 0.0884 -3.5624 1.4083
H -1.1735 2.9416 -2.2344
C 0.4293 -1.9424 0.0288
H 1.5087 -1.9362 0.1975
H -0.2747 -0.9308 2.3049
C -0.1489 1.8055 0.7936
H 1.7446 -0.0563 -1.4258
H 0.2374 -2.5806 -0.8383
H -0.1405 2.1153 1.8306
C 0.7998 0.3610 -1.1025
C -0.0451 -0.5430 -0.2581
SMILES: OCC[C@H]1[C@@H]2C=CC=C[C@@H]21

49
C16H28N4O
H -0.3817 2.0346 1.0142
C -1.4556 0.2265 0.6300
H 1.5090 0.3818 -0.1756
H 3.3619 -0.1112 2.1630
H -0.7184 2.1343 3.3966
H 1.9634 2.6326 -0.1691
H -2.3916 -0.9786 -5.3759
H 4.3383 2.3265 1.6203
H 0.7437 -0.7332 -1.8431
C -1.1001 0.0920 -0.8447
H -1.9795 -2.6481 0.1467
O -2.2232 -0.5308 -1.5400
C -1.3259 1.4319 2.8208
C -1.6676 0.2333 3.6990
H -3.2852 -0.6631 -3.8893
H -1.5451 -0.7782 1.0456
C 1.8744 0.6805 0.8077
H 4.1914 0.4395 -0.5678
H -2.1767 0.5559 4.6059
H -1.0388 -4.0591 -0.3801
C -0.1684 -1.0593 -1.3499
H -2.4640 0.6503 0.6291
C -1.2344 -3.0061 -0.5672
N -1.7508 -2.8047 -1.9085
C -0.5662 1.0893 1.5321
H -2.2451 1.9596 2.5562
C -0.7603 1.3789 -1.4521
H 0.6622 -0.6219 2.0296
H 3.1226 -1.1378 0.7446
H -2.9166 -2.3294 -4.3480
H -1.2773 -3.4297 -2.5507
H -0.5264 -1.6517 -4.0484
H -2.3266 -0.4664 3.1857
H -0.7711 -0.3086 4.0003
H 1.1608 0.8616 2.7999
H 2.0423 2.7173 1.5837
N -1.2831 -1.1341 -3.6217
H -0.2017 3.3666 -2.3897
N 4.2460 0.6230 0.4274
C 3.1638 -0.1038 1.0864
C -0.4539 2.4380 -1.9406
C -2.5377 -1.3044 -4.3491
H 0.3145 -2.0054 0.4211
N 0.0213 -2.2265 -0.5207
C -1.3675 -1.4477 -2.2377
C 2.3659 2.1410 0.7151
C 0.7921 0.4521 1.8529
C 3.9088 2.0330 0.6617
H 4.3583 2.6596 -0.1055
SMILES: C#C[C@@]1(C[C@@H](CC)C[C@H]2CCNC2)O[C@]2(NC)NCN[C@@H]21